Calculated tautomeric equilibria (isolated molecules, 298.15 K, machine-learned potential, ±3 kJ/mol):

tautomer A,tautomer B,ΔH (A to B) (kJ/mol),ΔG (A to B) (kJ/mol),B at equilibrium (%)
OCc1cccc(C(O)=CBr)c1,O=C(CBr)c1cccc(CO)c1,-32,-32,>99
OC(=CBr)c1cccc(Cc2ccccc2)c1,O=C(CBr)c1cccc(Cc2ccccc2)c1,-33,-33,>99
OC(=CC(F)(F)F)c1cccc(C2CC2)c1,O=C(CC(F)(F)F)c1cccc(C2CC2)c1,-38,-38,>99